**Electron affinities of radicals (computed, gas phase, 298.15 K, ±0.5 kcal/mol)**

radical,anion,electron affinity (kcal/mol)
COc1ccc(COC(=O)[CH]C2CCC2)cc1,COc1ccc(COC(=O)[CH-]C2CCC2)cc1,41.8
COc1ccc(COC(=O)C[CH]C#N)cc1,COc1ccc(COC(=O)C[CH-]C#N)cc1,42.6
CP(C)(=O)CC(=O)O[CH]C(N)=O,CP(C)(=O)CC(=O)O[CH-]C(N)=O,44.1
COP(=O)(OC)O[CH]C(=O)OCC(C)(C)C,COP(=O)(OC)O[CH-]C(=O)OCC(C)(C)C,48.7
[CH2]S(=O)CC(=O)OCP(C)C,[CH2-]S(=O)CC(=O)OCP(C)C,51.6
COc1ccc(COC(=O)[CH]CC#N)cc1,COc1ccc(COC(=O)[CH-]CC#N)cc1,54.3
CP(C)[CH]C(=O)OCCO,CP(C)[CH-]C(=O)OCCO,54.9
[CH2]S(=O)(=O)CC(=O)OCC1CC1,[CH2-]S(=O)(=O)CC(=O)OCC1CC1,57.1
CP(C)CC(=O)OCC[O],CP(C)CC(=O)OCC[O-],58.6
[CH2]S(=O)(=O)CC(=O)OCC(F)(F)F,[CH2-]S(=O)(=O)CC(=O)OCC(F)(F)F,62.5
CP(C)(=O)[CH]C(=O)OCCc1ccccc1,CP(C)(=O)[CH-]C(=O)OCCc1ccccc1,64.2
CP(C)COC(=O)[CH]S(C)=O,CP(C)COC(=O)[CH-]S(C)=O,64.3
[CH2]S(=O)(=O)CC(=O)OCCC(=O)O,[CH2-]S(=O)(=O)CC(=O)OCCC(=O)O,64.8
CP(C)COC(=O)[CH]C=O,CP(C)COC(=O)[CH-]C=O,70.0
CS(=O)(=O)[CH]C(=O)OCC1CC1,CS(=O)(=O)[CH-]C(=O)OCC1CC1,71.8
CP(C)(=O)[CH]C(=O)OCC(N)=O,CP(C)(=O)[CH-]C(=O)OCC(N)=O,73.4
CP(C)(=O)[CH]C(=O)OC[N+](=O)[O-],CP(C)(=O)[CH-]C(=O)OC[N+](=O)[O-],77.2
CS(=O)(=O)[CH]C(=O)OCCC(=O)O,CS(=O)(=O)[CH-]C(=O)OCCC(=O)O,77.7
CS(=O)(=O)[CH]C(=O)OCC(F)(F)F,CS(=O)(=O)[CH-]C(=O)OCC(F)(F)F,81.2
CP(C)(=O)CC(=O)OCC([NH])=O,CP(C)(=O)CC(=O)OCC([NH-])=O,84.1
CS(=O)(=O)CC(=O)OCCC([O])=O,CS(=O)(=O)CC(=O)OCCC(=O)[O-],91.5